**Geometry, calculated (isolated molecules, Å, at the energy minimum)**

25
C8H15ClO
C 1.189 0.261 -1.861
H -0.060 -1.459 -1.497
H -0.150 1.940 -2.288
H -0.725 -2.954 2.247
C 0.354 1.483 -1.440
C -0.627 0.966 -0.382
H -1.776 1.641 1.338
H -1.638 -1.410 0.484
H 0.242 -3.022 0.779
H -1.600 2.838 0.062
H -1.502 0.546 -0.887
H 0.910 0.738 1.755
C -0.066 -2.377 1.601
C 0.721 -0.900 -0.980
C 0.120 -0.225 0.246
O 1.242 0.234 1.008
H 0.824 -2.110 2.169
Cl 0.995 -0.133 -3.603
H 1.529 -1.581 -0.726
H 1.012 2.231 -0.997
H -0.236 2.486 1.106
C -0.770 -1.130 1.085
C -1.087 2.036 0.591
H -1.152 -0.548 1.929
H 2.249 0.448 -1.737

Structure: CC[C@@]1(O)C[C@@H](Cl)C[C@@H]1C